Calculated positions (Å), relaxed positions (Å), forces (meV/Å, ±9) and work on the way back, half of force times distance (meV), distorted molecules. Atoms in the order of the SMILES, hydrogens last

# CC(C)(C)NC(=O)Nc1ccncc1

atom	x (Å)	y (Å)	z (Å)	x0 (Å)	y0 (Å)	z0 (Å)	Fx (meV/Å)	Fy (meV/Å)	Fz (meV/Å)	work (meV)
C1	-2.095	0.183	2.141	-2.126	0.141	2.156	-552	-2637	3193	88
C2	-0.600	0.580	2.328	-0.687	0.635	2.290	-4799	2602	-353	287
C3	-0.785	2.226	2.264	-0.622	2.153	2.163	7530	-7998	-11390	1481
C4	-0.230	0.121	3.765	-0.119	0.209	3.637	5572	337	-4840	634
N5	0.246	0.070	1.251	0.182	0.014	1.277	915	-2282	2050	61
C6	-0.057	0.017	-0.128	-0.037	0.122	-0.070	-7426	8801	3983	503
O7	-0.905	0.838	-0.684	-0.893	0.825	-0.569	2001	-2836	2210	158
N8	0.767	-0.627	-0.739	0.852	-0.644	-0.813	9649	-8495	-7154	747
C9	0.915	-0.831	-2.230	0.906	-0.767	-2.199	-4519	4094	2363	188
C10	-0.068	-0.234	-3.090	-0.073	-0.298	-3.073	-1344	126	7823	66
C11	-0.016	-0.467	-4.338	0.110	-0.518	-4.433	2714	-1313	-8694	617
N12	1.063	-1.127	-4.941	1.153	-1.146	-4.980	1431	-410	1758	34
C13	2.126	-1.562	-4.038	2.079	-1.587	-4.124	-386	-2212	-13921	635
C14	1.980	-1.326	-2.842	2.007	-1.427	-2.752	5023	-3437	12030	783
H15	-2.546	0.455	1.230	-2.531	0.409	1.183	-112	232	-1287	24
H16	-2.082	-1.003	2.269	-2.169	-0.942	2.271	-717	2209	-319	98
H17	-2.824	0.666	2.990	-2.745	0.593	2.931	2005	-1275	-1745	177
H18	-1.239	2.581	2.927	-1.215	2.610	2.955	-6791	5245	9814	132
H19	0.219	2.404	2.194	0.408	2.495	2.259	2831	1665	978	375
H20	-0.992	2.526	1.221	-1.012	2.476	1.201	-1117	-422	653	15
H21	-0.843	0.634	4.389	-0.714	0.636	4.442	-1592	935	2215	-43
H22	-0.199	-0.968	3.744	-0.142	-0.878	3.744	-305	114	700	-4
H23	0.907	0.532	3.772	0.910	0.551	3.750	-2351	-1046	950	-24
H24	0.773	-0.808	1.624	0.695	-0.793	1.588	-1223	2112	-1118	84
H25	1.569	-1.188	-0.233	1.641	-1.028	-0.322	-2389	1719	-1180	104
H26	-0.960	0.206	-2.623	-0.938	0.226	-2.707	782	27	-243	19
H27	-0.699	-0.031	-5.127	-0.641	-0.159	-5.127	523	-770	1313	64
H28	3.069	-2.268	-4.577	2.930	-2.095	-4.561	-3092	2522	1714	447
H29	2.833	-2.005	-2.131	2.798	-1.810	-2.120	-2260	2392	-1505	264

Sum of the work: 8016 meV. Energy above the relaxed shape: 7902 meV

# N#CC[C@@H](F)CC(N)=O

atom	x (Å)	y (Å)	z (Å)	x0 (Å)	y0 (Å)	z0 (Å)	Fx (meV/Å)	Fy (meV/Å)	Fz (meV/Å)	work (meV)
N1	2.008	2.124	-1.035	1.970	2.157	-0.904	-3897	-2383	7846	549
C2	1.434	1.743	0.045	1.440	1.730	0.030	2427	730	-8037	63
C3	0.568	0.991	1.054	0.740	1.144	1.172	12375	2274	5214	1546
C4	-0.721	0.621	0.808	-0.690	0.752	0.829	-2700	-1404	186	-132
F5	-1.242	1.802	0.673	-1.428	1.914	0.643	-4149	5093	-1302	691
C6	-0.826	-0.045	-0.623	-0.827	-0.080	-0.426	-1958	-2626	5992	637
C7	-0.153	-1.364	-0.323	-0.158	-1.431	-0.278	1280	-6114	-433	192
N8	-0.179	-2.295	-1.425	-0.029	-2.136	-1.428	-401	3272	-627	231
O9	0.256	-1.922	0.750	0.212	-1.862	0.799	-1436	3287	-2435	71
H10	0.881	1.863	1.937	0.724	1.863	1.990	-2200	-2282	-1583	131
H11	1.299	0.174	1.545	1.272	0.253	1.500	-1714	1326	-1599	111
H12	-1.176	0.325	1.825	-1.113	0.226	1.683	493	-1432	-2074	234
H13	-0.372	0.597	-1.290	-0.414	0.464	-1.277	656	1069	-1633	-95
H14	-1.923	-0.260	-0.661	-1.888	-0.238	-0.624	954	269	-1010	1
H15	-0.152	-1.850	-2.366	-0.245	-1.732	-2.318	-136	-646	1110	-5
H16	0.420	-3.084	-1.354	0.433	-3.025	-1.390	404	-435	385	-17

Sum of the work: 4206 meV. Energy above the relaxed shape: 4269 meV